## Computed enthalpies of homolysis (isolated molecules, 298.15 K, machine-learned potential, ±2 kJ/mol)

### NC(C(=O)NCOc1ccccc1)C1CC1

bond: radicals formed | enthalpy of homolysis (kJ/mol)
C-N: amino radical ([NH2]) + O=C([CH]C1CC1)NCOc1ccccc1 | 339.1
C-C: N[CH]C1CC1 + O=[C]NCOc1ccccc1 | 345.7
C-N: NC([C]=O)C1CC1 + [NH]COc1ccccc1 | 412.9
C-N: [NH]C(=O)C(N)C1CC1 + [CH2]Oc1ccccc1 | 413.2
C-O: [CH2]NC(=O)C(N)C1CC1 + phenoxy radical ([O]c1ccccc1) | 260.4
C-O: NC(C(=O)NC[O])C1CC1 + phenyl radical ([c]1ccccc1) | 422.8
C-C: N[CH]C(=O)NCOc1ccccc1 + [CH]1CC1 | 342.2
N-H: [NH]C(C(=O)NCOc1ccccc1)C1CC1 + hydrogen atom ([H]) | 417.0
C-H: N[C](C(=O)NCOc1ccccc1)C1CC1 + hydrogen atom ([H]) | 342.2
N-H: NC(C(=O)[N]COc1ccccc1)C1CC1 + hydrogen atom ([H]) | 467.9
C-H: NC(C(=O)N[CH]Oc1ccccc1)C1CC1 + hydrogen atom ([H]) | 399.9
C-H: NC(C(=O)NCOc1[c]cccc1)C1CC1 + hydrogen atom ([H]) | 475.5
C-H: NC(C(=O)NCOc1c[c]ccc1)C1CC1 + hydrogen atom ([H]) | 470.2
C-H: NC(C(=O)NCOc1cc[c]cc1)C1CC1 + hydrogen atom ([H]) | 474.9
C-H: NC([C]1CC1)C(=O)NCOc1ccccc1 + hydrogen atom ([H]) | 447.6
C-H: NC(C(=O)NCOc1ccccc1)C1[CH]C1 + hydrogen atom ([H]) | 455.8

### CCc1cccc(S(=O)(=O)NCS)c1

C-C: methyl radical ([CH3]) + [CH2]c1cccc(S(=O)(=O)NCS)c1 | 326.7
C-C: ethyl radical ([CH2]C) + O=S(=O)(NCS)c1c[c]ccc1 | 429.5
C-S: CCc1c[c]ccc1 + O=[S](=O)NCS | 359.2
N-S: CCc1cccc([S](=O)=O)c1 + [NH]CS | 303.9
C-N: CCc1cccc(S([NH])(=O)=O)c1 + [CH2]S | 345.4
C-S: [CH2]NS(=O)(=O)c1cccc(CC)c1 + sulfanyl radical ([SH]) | 290.4
C-H: [CH2]Cc1cccc(S(=O)(=O)NCS)c1 + hydrogen atom ([H]) | 426.2
C-H: C[CH]c1cccc(S(=O)(=O)NCS)c1 + hydrogen atom ([H]) | 366.4
C-H: CCc1[c]ccc(S(=O)(=O)NCS)c1 + hydrogen atom ([H]) | 472.6
C-H: CCc1c[c]cc(S(=O)(=O)NCS)c1 + hydrogen atom ([H]) | 473.0
C-H: CCc1cc[c]c(S(=O)(=O)NCS)c1 + hydrogen atom ([H]) | 479.7
N-H: CCc1cccc(S(=O)(=O)[N]CS)c1 + hydrogen atom ([H]) | 438.0
C-H: CCc1cccc(S(=O)(=O)N[CH]S)c1 + hydrogen atom ([H]) | 384.4
S-H: CCc1cccc(S(=O)(=O)NC[S])c1 + hydrogen atom ([H]) | 367.2
C-H: CCc1[c]c(S(=O)(=O)NCS)ccc1 + hydrogen atom ([H]) | 477.6

### CSC1CCC(C2CC2)CC1

C-S: methyl radical ([CH3]) + [S]C1CCC(C2CC2)CC1 | 308.1
C-S: C[S] + [CH]1CCC(C2CC2)CC1 | 304.7
C-C: CSC1CC[CH]CC1 + [CH]1CC1 | 412.3
C-H: [CH2]SC1CCC(C2CC2)CC1 + hydrogen atom ([H]) | 390.0
C-H: CS[C]1CCC(C2CC2)CC1 + hydrogen atom ([H]) | 387.4
C-H: CSC1[CH]CC(C2CC2)CC1 + hydrogen atom ([H]) | 413.0
C-H: CSC1C[CH]C(C2CC2)CC1 + hydrogen atom ([H]) | 415.3
C-H: CSC1CC[C](C2CC2)CC1 + hydrogen atom ([H]) | 403.4
C-H: CSC1CCC([C]2CC2)CC1 + hydrogen atom ([H]) | 445.7
C-H: CSC1CCC(C2[CH]C2)CC1 + hydrogen atom ([H]) | 455.1

### N#CCNS(=O)(=O)c1cccc(Br)c1

C-C: [C]#N + [CH2]NS(=O)(=O)c1cccc(Br)c1 | 467.4
C-N: [CH2]C#N + [NH]S(=O)(=O)c1cccc(Br)c1 | 329.5
N-S: N#CC[NH] + O=[S](=O)c1cccc(Br)c1 | 310.5
C-S: N#CCN[S](=O)=O + Brc1c[c]ccc1 | 358.5
C-Br: N#CCNS(=O)(=O)c1c[c]ccc1 + bromine atom ([Br]) | 341.7
C-H: N#C[CH]NS(=O)(=O)c1cccc(Br)c1 + hydrogen atom ([H]) | 364.9
N-H: N#CC[N]S(=O)(=O)c1cccc(Br)c1 + hydrogen atom ([H]) | 432.7
C-H: N#CCNS(=O)(=O)c1[c]ccc(Br)c1 + hydrogen atom ([H]) | 480.5
C-H: N#CCNS(=O)(=O)c1c[c]cc(Br)c1 + hydrogen atom ([H]) | 474.8
C-H: N#CCNS(=O)(=O)c1cc[c]c(Br)c1 + hydrogen atom ([H]) | 479.3
C-H: N#CCNS(=O)(=O)c1[c]c(Br)ccc1 + hydrogen atom ([H]) | 482.9

### C=CC(CF)OC(=O)COc1ccccc1

C-C: vinyl radical ([CH]=C) + O=C(COc1ccccc1)O[CH]CF | 415.3
C-C: C=C[CH]OC(=O)COc1ccccc1 + [CH2]F | 317.2
C-F: [CH2]C(C=C)OC(=O)COc1ccccc1 + fluorine atom ([F]) | 468.6
C-O: C=C[CH]CF + [O]C(=O)COc1ccccc1 | 319.2
C-O: C=CC([O])CF + O=[C]COc1ccccc1 | 421.3
C-C: C=CC(CF)O[C]=O + [CH2]Oc1ccccc1 | 370.2
C-O: [CH2]C(=O)OC(C=C)CF + phenoxy radical ([O]c1ccccc1) | 250.4
C-O: C=CC(CF)OC(=O)C[O] + phenyl radical ([c]1ccccc1) | 428.5
C-H: [CH]=CC(CF)OC(=O)COc1ccccc1 + hydrogen atom ([H]) | 462.4
C-H: C=[C]C(CF)OC(=O)COc1ccccc1 + hydrogen atom ([H]) | 462.7
C-H: C=C[C](CF)OC(=O)COc1ccccc1 + hydrogen atom ([H]) | 358.7
C-H: C=CC([CH]F)OC(=O)COc1ccccc1 + hydrogen atom ([H]) | 424.1
C-H: C=CC(CF)OC(=O)[CH]Oc1ccccc1 + hydrogen atom ([H]) | 373.7
C-H: C=CC(CF)OC(=O)COc1[c]cccc1 + hydrogen atom ([H]) | 470.3
C-H: C=CC(CF)OC(=O)COc1c[c]ccc1 + hydrogen atom ([H]) | 471.9
C-H: C=CC(CF)OC(=O)COc1cc[c]cc1 + hydrogen atom ([H]) | 476.3

### CC(=O)NN1CCOC(S(C)(=O)=O)C1

C-C: methyl radical ([CH3]) + CS(=O)(=O)C1CN(N[C]=O)CCO1 | 366.9
C-N: acetyl radical (C[C]=O) + CS(=O)(=O)C1CN([NH])CCO1 | 319.3
N-N: CC([NH])=O + CS(=O)(=O)C1C[N]CCO1 | 298.6
C-S: CC(=O)NN1C[CH]OCC1 + C[S](=O)=O | 282.2
C-S: CC(=O)NN1CCOC([S](=O)=O)C1 + methyl radical ([CH3]) | 287.0
C-H: [CH2]C(=O)NN1CCOC(S(C)(=O)=O)C1 + hydrogen atom ([H]) | 409.1
N-H: CC(=O)[N]N1CCOC(S(C)(=O)=O)C1 + hydrogen atom ([H]) | 355.5
C-H: CC(=O)NN1[CH]COC(S(C)(=O)=O)C1 + hydrogen atom ([H]) | 400.6
C-H: CC(=O)NN1C[CH]OC(S(C)(=O)=O)C1 + hydrogen atom ([H]) | 410.8
C-H: CC(=O)NN1CCO[C](S(C)(=O)=O)C1 + hydrogen atom ([H]) | 396.7
C-H: [CH2]S(=O)(=O)C1CN(NC(C)=O)CCO1 + hydrogen atom ([H]) | 436.9
C-H: CC(=O)NN1[CH]C(S(C)(=O)=O)OCC1 + hydrogen atom ([H]) | 385.6

### Cc1cc(Br)nc(S(C)(=O)=O)c1

C-C: methyl radical ([CH3]) + CS(=O)(=O)c1c[c]cc(Br)n1 | 439.7
C-Br: Cc1c[c]nc(S(C)(=O)=O)c1 + bromine atom ([Br]) | 326.6
C-S: Cc1c[c]nc(Br)c1 + C[S](=O)=O | 322.7
C-S: Cc1cc(Br)nc([S](=O)=O)c1 + methyl radical ([CH3]) | 308.0
C-H: [CH2]c1cc(Br)nc(S(C)(=O)=O)c1 + hydrogen atom ([H]) | 382.2
C-H: Cc1[c]c(Br)nc(S(C)(=O)=O)c1 + hydrogen atom ([H]) | 480.8
C-H: [CH2]S(=O)(=O)c1cc(C)cc(Br)n1 + hydrogen atom ([H]) | 438.5
C-H: Cc1[c]c(S(C)(=O)=O)nc(Br)c1 + hydrogen atom ([H]) | 487.2

### C#CCOc1cccc(C2CC2)c1

C-C: [C]#C + [CH2]Oc1cccc(C2CC2)c1 | 501.3
C-O: C#C[CH2] + [O]c1cccc(C2CC2)c1 | 219.3
C-O: C#CC[O] + [c]1cccc(C2CC2)c1 | 427.5
C-C: C#CCOc1c[c]ccc1 + [CH]1CC1 | 471.7
C-H: [C]#CCOc1cccc(C2CC2)c1 + hydrogen atom ([H]) | 557.3
C-H: C#C[CH]Oc1cccc(C2CC2)c1 + hydrogen atom ([H]) | 360.9
C-H: C#CCOc1[c]ccc(C2CC2)c1 + hydrogen atom ([H]) | 474.3
C-H: C#CCOc1c[c]cc(C2CC2)c1 + hydrogen atom ([H]) | 470.9
C-H: C#CCOc1cc[c]c(C2CC2)c1 + hydrogen atom ([H]) | 474.1
C-H: C#CCOc1cccc([C]2CC2)c1 + hydrogen atom ([H]) | 409.0
C-H: C#CCOc1cccc(C2[CH]C2)c1 + hydrogen atom ([H]) | 452.5
C-H: C#CCOc1[c]c(C2CC2)ccc1 + hydrogen atom ([H]) | 468.3